Enthalpies of homolysis, calculated (gas phase, 298.15 K, some bonds left out, from a machine-learned potential, ±3 kJ/mol)

C[Si](C)(C)NC(=O)NCO

bond	radicals formed	enthalpy of homolysis (kJ/mol)
C-Si	methyl radical, [CH3] + C[Si](C)NC(=O)NCO	395
N-Si	C[Si](C)C + [NH]C(=O)NCO	486
C-N	C[Si](C)(C)[NH] + O=[C]NCO	448
C-N	C[Si](C)(C)N[C]=O + [NH]CO	405
C-N	C[Si](C)(C)NC([NH])=O + [CH2]O	397
C-O	[CH2]NC(=O)N[Si](C)(C)C + hydroxyl radical, [OH]	395
C-H	[CH2][Si](C)(C)NC(=O)NCO + hydrogen atom, [H]	426
N-H	C[Si](C)(C)[N]C(=O)NCO + hydrogen atom, [H]	460
N-H	C[Si](C)(C)NC(=O)[N]CO + hydrogen atom, [H]	439
C-H	C[Si](C)(C)NC(=O)N[CH]O + hydrogen atom, [H]	406
O-H	C[Si](C)(C)NC(=O)NC[O] + hydrogen atom, [H]	452

O=[N+]([O-])c1ccc(C=CC=CC(F)(F)F)cc1

bond	radicals formed	enthalpy of homolysis (kJ/mol)
C-C	O=[N+]([O-])c1cc[c]cc1 + [CH]=CC=CC(F)(F)F	496
C-C	[CH]=Cc1ccc([N+](=O)[O-])cc1 + [CH]=CC(F)(F)F	497
C-C	[CH]=CC=Cc1ccc([N+](=O)[O-])cc1 + F[C](F)F	460
C-F	O=[N+]([O-])c1ccc(C=CC=C[C](F)F)cc1 + fluorine atom, [F]	447
C-H	O=[N+]([O-])c1[c]cc(C=CC=CC(F)(F)F)cc1 + hydrogen atom, [H]	484
C-H	O=[N+]([O-])c1c[c]c(C=CC=CC(F)(F)F)cc1 + hydrogen atom, [H]	472
C-H	O=[N+]([O-])c1ccc([C]=CC=CC(F)(F)F)cc1 + hydrogen atom, [H]	438
C-H	O=[N+]([O-])c1ccc(C=[C]C=CC(F)(F)F)cc1 + hydrogen atom, [H]	430
C-H	O=[N+]([O-])c1ccc(C=C[C]=CC(F)(F)F)cc1 + hydrogen atom, [H]	412
C-H	O=[N+]([O-])c1ccc(C=CC=[C]C(F)(F)F)cc1 + hydrogen atom, [H]	479
C-N	O=[N+][O-] + FC(F)(F)C=CC=Cc1cc[c]cc1	307

O=[N+]([O-])C(=S)Cc1ccc([N+](=O)[O-])cc1

bond	radicals formed	enthalpy of homolysis (kJ/mol)
C-C	O=[N+]([O-])[C]=S + [CH2]c1ccc([N+](=O)[O-])cc1	316
C-C	[CH2]C(=S)[N+](=O)[O-] + O=[N+]([O-])c1cc[c]cc1	351
C-H	O=[N+]([O-])C(=S)[CH]c1ccc([N+](=O)[O-])cc1 + hydrogen atom, [H]	327
C-H	O=[N+]([O-])C(=S)Cc1[c]cc([N+](=O)[O-])cc1 + hydrogen atom, [H]	476
C-H	O=[N+]([O-])C(=S)Cc1c[c]c([N+](=O)[O-])cc1 + hydrogen atom, [H]	485
C-N	O=[N+][O-] + O=[N+]([O-])c1ccc(C[C]=S)cc1	207